Computed bond strengths (isolated molecules, 298.15 K, ±2 kJ/mol)

C=CCC(Br)N=O

bond	radicals formed	bond dissociation enthalpy (kJ/mol)
C-N	C=CC[CH]Br + [N]=O	156.1
C-Br	C=CC[CH]N=O + [Br]	161.1
C-C	[CH2]C=C + O=N[CH]Br	196.0
C-H	C=CC[C](Br)N=O + [H]	291.8
C-H	C=C[CH]C(Br)N=O + [H]	357.1
C-C	[CH]=C + [CH2]C(Br)N=O	412.3
C-H	C=[C]CC(Br)N=O + [H]	455.5
C-H	[CH]=CCC(Br)N=O + [H]	466.1

C=C(C)C1NC1[N+](=O)[O-]

bond	radicals formed	bond dissociation enthalpy (kJ/mol)
C-N	C=C(C)C1[CH]N1 + O=[N+][O-]	288.9
C-H	[CH2]C(=C)C1NC1[N+](=O)[O-] + [H]	370.8
C-H	C=C(C)[C]1NC1[N+](=O)[O-] + [H]	404.8
N-H	C=C(C)C1[N]C1[N+](=O)[O-] + [H]	418.8
C-C	C=[C]C1NC1[N+](=O)[O-] + [CH3]	424.9
C-C	C=[C]C + O=[N+]([O-])C1[CH]N1	445.0
C-H	C=C(C)C1N[C]1[N+](=O)[O-] + [H]	450.0
C-H	[CH]=C(C)C1NC1[N+](=O)[O-] + [H]	476.9

CCC(CSC)C(=O)O

bond	radicals formed	bond dissociation enthalpy (kJ/mol)
C-S	[CH2]C(CC)C(=O)O + C[S]	307.0
C-S	CCC(C[S])C(=O)O + [CH3]	309.1
C-C	CC[CH]C(=O)O + [CH2]SC	314.0
C-C	[CH2]C + CSC[CH]C(=O)O	337.8
C-H	CC[C](CSC)C(=O)O + [H]	374.5
C-C	CC[CH]CSC + O=[C]O	377.1
C-C	[CH3] + [CH2]C(CSC)C(=O)O	379.3
C-H	CCC([CH]SC)C(=O)O + [H]	388.9
C-H	[CH2]SCC(CC)C(=O)O + [H]	394.8
C-H	C[CH]C(CSC)C(=O)O + [H]	416.0
C-H	[CH2]CC(CSC)C(=O)O + [H]	425.9
C-O	CCC([C]=O)CSC + [OH]	458.3
O-H	CCC(CSC)C([O])=O + [H]	459.6